Bond strengths of O=Cc1cnns1, computed (isolated molecules, 298.15 K, ±0.019 eV)

bond	radicals formed	bond dissociation enthalpy (eV)
C-H	O=[C]c1cnns1 + [H]	3.947
C-C	[CH]=O + [c]1cnns1	4.386
C-H	O=Cc1[c]nns1 + [H]	5.061